Conformers of C/C(=C\CC(=O)O)Cc1ccccc1, computed (isolated molecules, atoms numbered as in the SMILES, hydrogens last, machine-learned potential, ±0.1 kcal/mol)

conformer: shape, energy above the lowest (kcal/mol)
1: C2-C3-C4-C5 118°; C3-C4-C5-O6 2°; C4-C5-O7-H21 -180°; C1-C2-C8-C9 -66°; C2-C8-C9-C10 -59°, 0.00
2: C2-C3-C4-C5 128°; C3-C4-C5-O6 4°; C4-C5-O7-H21 -179°; C1-C2-C8-C9 -67°; C2-C8-C9-C10 -60°, 0.02
3: C2-C3-C4-C5 141°; C3-C4-C5-O6 12°; C4-C5-O7-H21 -178°; C1-C2-C8-C9 64°; C2-C8-C9-C10 -113°, 0.37
4: C2-C3-C4-C5 -85°; C3-C4-C5-O6 106°; C4-C5-O7-H21 177°; C1-C2-C8-C9 65°; C2-C8-C9-C10 64°, 0.38
5: C2-C3-C4-C5 100°; C3-C4-C5-O6 -107°; C4-C5-O7-H21 -177°; C1-C2-C8-C9 64°; C2-C8-C9-C10 -114°, 0.49